Enthalpies of isomers (calculated, gas phase, 298.15 K, machine-learned potential, ±0.5 kcal/mol):

C7H12N4O2:

isomer                           ΔH relative to the lowest isomer listed (kcal/mol)
CN(C(N)=O)c1cnc(CCO)[nH]1        0.0
COC(=O)NNc1cc(C)nn1C             41.3
CN(C)c1oncc1NCC(N)=O             53.8
C[C@@H](c1nnno1)[C@]1(N(C)C)CO1  96.9

C8H10N2:

isomer           ΔH relative to the lowest isomer listed (kcal/mol)
Nc1ccncc1C1CC1   0.0
C=Cc1cncc(CN)c1  1.0

C6H8N2O2:

isomer                      ΔH relative to the lowest isomer listed (kcal/mol)
NCc1ccc(C(=O)O)[nH]1        0.0
Nc1ccc(CC(=O)O)[nH]1        2.9
Cc1cc(CC(=O)O)[nH]n1        6.9
COC(=O)c1ccc(N)[nH]1        9.0
CC(=O)Nc1ccc(O)[nH]1        9.8
COc1ccc(C(N)=O)[nH]1        11.7
NCc1ccc(C(N)=O)o1           14.4
CC(=O)Oc1ccc(N)[nH]1        15.5
COc1ccnc(OC)n1              21.1
COCc1nccc(O)n1              22.8
O=Cc1cc(CCO)n[nH]1          30.8
CCc1ccc([N+](=O)[O-])[nH]1  75.5